# Computed deprotonation enthalpies (isolated molecules, 298.15 K, from a machine-learned potential, ±1.8 kJ/mol)

## O=CSc1ccn[nH]1

| ion formed | atom | deprotonation enthalpy (kJ/mol) |
| --- | --- | --- |
| O=CSc1ccn[n-]1 | N | 1412 |

## O=Cc1c[nH]nn1

| ion formed | atom | deprotonation enthalpy (kJ/mol) |
| --- | --- | --- |
| O=Cc1c[n-]nn1 | N | 1372 |

## O=Cc1cc[nH]c1

| ion formed | atom | deprotonation enthalpy (kJ/mol) |
| --- | --- | --- |
| O=Cc1cc[n-]c1 | N | 1431 |

## O=Cc1cn[nH]c1

| ion formed | atom | deprotonation enthalpy (kJ/mol) |
| --- | --- | --- |
| O=Cc1cn[n-]c1 | N | 1414 |